Molecules relaxed and distorted, computed positions (Å). Atoms in the order of the SMILES, hydrogens last

# C=C/C=C(/C#CC)C(=O)c1ccc(C)cc1

Relaxed:
atom x y z
C1 2.808 -3.774 2.171
C2 1.811 -3.086 1.596
C3 2.016 -2.334 0.375
C4 1.094 -1.579 -0.265
C5 1.420 -0.866 -1.456
C6 1.643 -0.262 -2.479
C7 1.911 0.469 -3.712
C8 -0.323 -1.476 0.231
O9 -0.942 -2.476 0.543
C10 -0.944 -0.127 0.337
C11 -2.334 -0.040 0.441
C12 -2.948 1.192 0.581
C13 -2.191 2.368 0.639
C14 -2.868 3.697 0.812
C15 -0.805 2.272 0.548
C16 -0.182 1.038 0.390
H17 2.653 -4.329 3.084
H18 3.797 -3.797 1.733
H19 0.825 -3.087 2.037
H20 3.016 -2.362 -0.046
H21 1.794 -0.181 -4.578
H22 1.219 1.303 -3.818
H23 2.925 0.863 -3.717
H24 -2.913 -0.952 0.410
H25 -4.026 1.252 0.648
H26 -3.661 3.828 0.076
H27 -3.322 3.773 1.800
H28 -2.160 4.516 0.702
H29 -0.205 3.170 0.597
H30 0.895 0.986 0.315

75.9 kcal/mol higher:
atom x y z
C1 2.777 -3.779 2.193
C2 1.830 -3.088 1.557
C3 1.997 -2.314 0.423
C4 1.110 -1.586 -0.284
C5 1.410 -0.872 -1.457
C6 1.610 -0.221 -2.519
C7 1.907 0.462 -3.692
C8 -0.312 -1.478 0.246
O9 -0.888 -2.464 0.565
C10 -0.916 -0.086 0.353
C11 -2.354 -0.028 0.422
C12 -3.022 1.205 0.523
C13 -2.158 2.287 0.595
C14 -2.905 3.709 0.823
C15 -0.785 2.265 0.597
C16 -0.076 1.052 0.325
H17 2.657 -4.295 3.105
H18 3.720 -3.843 1.741
H19 0.769 -3.082 2.056
H20 3.038 -2.309 -0.056
H21 1.804 -0.156 -4.650
H22 1.149 1.359 -3.854
H23 2.861 0.922 -3.672
H24 -2.804 -0.901 0.361
H25 -4.011 1.194 0.620
H26 -3.591 3.761 0.134
H27 -3.327 3.711 1.787
H28 -2.178 4.499 0.660
H29 -0.154 3.213 0.554
H30 0.796 0.995 0.287

# CN(C)CC(=O)Cc1ccc(Cl)cc1

228.4 kcal/mol higher:
atom x y z
C1 1.327 -0.676 -2.791
N2 0.230 -0.264 -1.853
C3 -0.706 0.560 -2.595
C4 -0.275 -1.308 -1.283
C5 0.513 -1.787 -0.067
O6 0.555 -2.796 0.149
C7 1.307 -0.828 0.812
C8 0.413 0.022 1.522
C9 -0.213 -0.618 2.725
C10 -1.014 0.366 3.533
C11 -1.365 1.748 3.060
Cl12 -2.418 2.649 3.983
C13 -0.546 2.239 1.876
C14 0.214 1.367 1.190
H15 2.250 -1.182 -2.115
H16 1.890 0.138 -3.331
H17 0.890 -1.295 -3.523
H18 -1.361 1.129 -2.093
H19 -0.109 1.419 -3.143
H20 -1.218 0.123 -3.371
H21 -0.735 -2.016 -1.922
H22 -1.296 -0.801 -0.651
H23 2.052 -1.488 1.357
H24 1.865 -0.234 0.133
H25 0.068 -1.311 2.941
H26 -1.351 -0.010 4.342
H27 -1.096 3.196 1.640
H28 0.551 1.718 0.262

Relaxed:
atom x y z
C1 1.312 -0.664 -2.793
N2 0.290 -0.107 -1.921
C3 -0.674 0.657 -2.693
C4 -0.373 -1.168 -1.187
C5 0.523 -1.789 -0.129
O6 0.531 -2.985 0.061
C7 1.343 -0.837 0.722
C8 0.431 0.050 1.535
C9 -0.184 -0.451 2.682
C10 -1.054 0.336 3.428
C11 -1.311 1.637 3.014
Cl12 -2.388 2.627 3.940
C13 -0.715 2.155 1.873
C14 0.152 1.356 1.137
H15 2.043 -1.222 -2.207
H16 1.829 0.141 -3.311
H17 0.887 -1.349 -3.542
H18 -1.406 1.104 -2.022
H19 -0.162 1.454 -3.228
H20 -1.208 0.035 -3.427
H21 -0.742 -1.975 -1.834
H22 -1.230 -0.739 -0.658
H23 1.976 -1.442 1.367
H24 1.962 -0.222 0.071
H25 0.019 -1.465 2.997
H26 -1.527 -0.049 4.319
H27 -0.927 3.170 1.571
H28 0.610 1.744 0.238

# C=CC(C=C)OC(=O)CF

49.4 kcal/mol higher:
atom x y z
C1 1.579 1.600 -1.632
C2 0.397 1.072 -1.325
C3 -0.049 -0.151 -0.746
C4 -0.632 -1.176 -1.532
C5 -1.788 -1.701 -1.133
O6 -0.362 -0.145 0.596
C7 0.478 0.077 1.603
O8 1.678 0.137 1.529
C9 -0.229 0.250 2.929
F10 -1.591 0.124 2.837
H11 2.497 1.070 -1.423
H12 1.654 2.575 -2.092
H13 -0.526 1.605 -1.520
H14 1.232 -0.735 -0.579
H15 -0.259 -1.359 -2.532
H16 -2.178 -1.519 -0.143
H17 -2.362 -2.327 -1.800
H18 0.015 1.239 3.314
H19 0.155 -0.504 3.615

Relaxed:
atom x y z
C1 1.579 1.600 -1.632
C2 0.397 1.072 -1.325
C3 0.246 -0.286 -0.708
C4 -0.632 -1.176 -1.532
C5 -1.788 -1.701 -1.133
O6 -0.362 -0.145 0.596
C7 0.478 0.077 1.603
O8 1.678 0.137 1.529
C9 -0.229 0.250 2.929
F10 -1.591 0.124 2.837
H11 2.497 1.070 -1.423
H12 1.654 2.575 -2.092
H13 -0.526 1.605 -1.520
H14 1.232 -0.735 -0.579
H15 -0.259 -1.359 -2.532
H16 -2.178 -1.519 -0.143
H17 -2.362 -2.327 -1.800
H18 0.015 1.239 3.314
H19 0.155 -0.504 3.615

# C=C/C=C(\C(=O)C(C)C)c1ccc(C)cc1

8.7 kcal/mol higher:
atom x y z
C1 0.210 3.528 -3.135
C2 0.699 2.713 -2.191
C3 0.015 1.494 -1.807
C4 0.399 0.615 -0.857
C5 1.663 0.828 -0.073
O6 2.707 1.127 -0.619
C7 1.551 0.732 1.440
C8 0.702 1.912 1.929
C9 2.919 0.716 2.096
C10 -0.428 -0.563 -0.522
C11 -1.771 -0.581 -0.440
C12 -2.582 -1.612 -0.170
C13 -1.981 -2.847 0.068
C14 -2.802 -4.057 0.412
C15 -0.589 -2.922 0.008
C16 0.176 -1.800 -0.279
H17 -0.712 3.296 -3.652
H18 0.722 4.438 -3.413
H19 1.632 2.952 -1.700
H20 -0.912 1.291 -2.333
H21 1.013 -0.188 1.677
H22 -0.291 1.903 1.483
H23 1.185 2.856 1.673
H24 0.593 1.867 3.011
H25 3.464 1.633 1.873
H26 3.521 -0.118 1.737
H27 2.814 0.627 3.177
H28 -2.309 0.466 -0.617
H29 -3.660 -1.529 -0.122
H30 -2.370 -4.959 -0.018
H31 -2.853 -4.198 1.492
H32 -3.822 -3.957 0.042
H33 -0.099 -3.872 0.179
H34 1.254 -1.888 -0.334

Relaxed:
atom x y z
C1 0.210 3.528 -3.135
C2 0.699 2.713 -2.191
C3 0.015 1.494 -1.807
C4 0.399 0.615 -0.857
C5 1.663 0.828 -0.073
O6 2.707 1.127 -0.619
C7 1.551 0.732 1.440
C8 0.702 1.912 1.929
C9 2.919 0.716 2.096
C10 -0.428 -0.563 -0.522
C11 -1.820 -0.486 -0.457
C12 -2.582 -1.612 -0.170
C13 -1.981 -2.847 0.068
C14 -2.802 -4.057 0.412
C15 -0.589 -2.922 0.008
C16 0.176 -1.800 -0.279
H17 -0.712 3.296 -3.652
H18 0.722 4.438 -3.413
H19 1.632 2.952 -1.700
H20 -0.912 1.291 -2.333
H21 1.013 -0.188 1.677
H22 -0.291 1.903 1.483
H23 1.185 2.856 1.673
H24 0.593 1.867 3.011
H25 3.464 1.633 1.873
H26 3.521 -0.118 1.737
H27 2.814 0.627 3.177
H28 -2.309 0.466 -0.617
H29 -3.660 -1.529 -0.122
H30 -2.370 -4.959 -0.018
H31 -2.853 -4.198 1.492
H32 -3.822 -3.957 0.042
H33 -0.099 -3.872 0.179
H34 1.254 -1.888 -0.334